# Geometry and vibrations, computed (gas phase, Å, at the energy minimum)

## CC/C=N/CCF, C5H10FN

Vibrational wavenumbers, cm⁻¹: 50, 72, 152, 175, 211, 277, 335, 410, 510, 626, 752, 879, 912, 915, 953, 1020, 1092, 1113, 1116, 1122, 1157, 1257, 1291, 1294, 1376, 1388, 1402, 1423, 1428, 1475, 1487, 1499, 1509, 1509, 1733, 2992, 3002, 3028, 3054, 3055, 3064, 3080, 3128, 3131, 3136
Zero-point energy: 386.3 kJ/mol
Entropy at 298.15 K (vibrations below 60 cm^-1 counted as 60): 375.5 J/(mol K)
Rotational constants (GHz): 5.399, 1.216, 1.169

17
CC/C=N/CCF C5H10FN
H 1.1115 2.1209 -1.0638
H -1.2011 1.6565 -1.9294
H 1.2489 -2.2756 -0.7498
H 0.3299 -3.5379 0.0806
F -2.0336 1.9404 -0.1248
H -0.5565 -1.8638 1.6964
N 0.3608 0.3371 -0.3128
C 0.3099 1.7819 -0.4053
C 0.3298 -1.6376 1.0968
H -1.0095 3.2808 -1.2119
H 1.1820 -1.8757 1.7396
C 0.3532 -2.4782 -0.1667
C -1.0014 2.2098 -1.0137
C 0.3370 -0.1622 0.8521
H 0.4284 2.2716 0.5691
H 0.3128 0.4796 1.7413
H -0.5021 -2.2477 -0.7978

## CC/C=N\CCF, C5H10FN

Vibrational wavenumbers, cm⁻¹: 63, 68, 114, 207, 246, 285, 360, 436, 566, 609, 777, 854, 889, 905, 945, 1027, 1072, 1086, 1109, 1130, 1176, 1258, 1291, 1293, 1338, 1378, 1412, 1421, 1430, 1482, 1508, 1508, 1510, 1518, 1721, 3036, 3041, 3044, 3066, 3075, 3088, 3114, 3129, 3133, 3140
Zero-point energy: 387.9 kJ/mol
Entropy at 298.15 K (vibrations below 60 cm^-1 counted as 60): 372.8 J/(mol K)
Rotational constants (GHz): 3.752, 1.908, 1.428

17
CC/C=N\CCF C5H10FN
N 0.3553 1.1720 -1.0049
C -0.9725 -2.0408 -0.3293
H -0.8150 -2.9940 0.1716
H 0.8204 -1.1186 0.4297
H 0.2956 2.2795 2.1800
H -0.8068 2.6259 0.8179
H 1.5527 0.7044 0.7156
H -1.4569 -2.2390 -1.2854
C 0.3535 -1.3084 -0.5322
H 1.0304 -1.9399 -1.1131
C 0.9460 1.5014 0.2797
H -1.6473 -1.4401 0.2770
H 1.5899 2.3700 0.1358
H -0.3445 -0.1951 -2.2800
F -0.8918 0.7725 1.5872
C -0.1337 1.8920 1.2573
C 0.1246 -0.0418 -1.3069

## CC/C=N/CCOC, C6H13NO

Vibrational wavenumbers, cm⁻¹: 44, 52, 90, 144, 174, 204, 236, 271, 284, 372, 407, 546, 629, 753, 863, 913, 918, 940, 1022, 1062, 1108, 1114, 1121, 1150, 1176, 1190, 1226, 1267, 1292, 1298, 1375, 1387, 1399, 1422, 1426, 1476, 1480, 1491, 1498, 1500, 1508, 1509, 1523, 1732, 2984, 2990, 2994, 3002, 3026, 3030, 3048, 3052, 3053, 3080, 3129, 3135, 3141
Zero-point energy: 492.0 kJ/mol
Entropy at 298.15 K (vibrations below 60 cm^-1 counted as 60): 412.4 J/(mol K)
Rotational constants (GHz): 3.654, 0.927, 0.840

21
CC/C=N/CCOC C6H13NO
N -0.8376 0.5896 -0.2498
H 1.6522 2.4352 0.1104
H 0.9853 1.5087 -2.1382
C -0.1870 1.4608 0.4009
C -1.5482 -0.4079 0.5264
C 0.6070 2.4648 -1.7828
H 0.5089 -3.7962 1.1962
H -0.4088 2.5704 -2.1574
H -2.5733 -0.4668 0.1582
H 0.2723 3.4937 0.0889
C -0.9012 -1.7620 0.3503
H -0.7817 -1.9796 -0.7170
O 0.3561 -1.7401 0.9872
C 0.6289 2.5225 -0.2661
H -1.5348 -2.5394 0.7945
H 1.2364 -3.1218 -0.2782
H 2.0116 -2.8528 1.2985
H 1.2187 3.2621 -2.2015
C 1.0583 -2.9426 0.7864
H -0.1898 1.4648 1.4977
H -1.5733 -0.1635 1.5954

## CC/C=N/COC(F)(F)F, C5H8F3NO

Vibrational wavenumbers, cm⁻¹: 14, 52, 92, 134, 180, 205, 224, 247, 282, 426, 440, 492, 616, 626, 646, 723, 746, 896, 921, 926, 998, 1039, 1100, 1121, 1126, 1132, 1189, 1264, 1293, 1301, 1321, 1389, 1402, 1427, 1447, 1475, 1500, 1509, 1512, 1740, 3027, 3055, 3057, 3072, 3092, 3126, 3133, 3136
Zero-point energy: 358.1 kJ/mol
Entropy at 298.15 K (vibrations below 60 cm^-1 counted as 60): 424.6 J/(mol K)
Rotational constants (GHz): 3.676, 0.518, 0.498

18
CC/C=N/COC(F)(F)F C5H8F3NO
C 1.3041 0.2732 0.6088
H 1.7778 -0.3950 1.3256
H -3.9355 -0.4570 0.9148
O 1.8693 0.0071 -0.6982
C -2.2112 -0.5094 -0.3737
H -2.4486 -0.9684 1.7223
H -2.6517 0.1477 -1.1289
H -0.2240 -0.4478 -1.3452
F 3.1782 1.8016 -0.8144
N -0.1009 0.0672 0.6475
C 3.1088 0.4654 -0.8793
C -2.8621 -0.2901 0.9793
F 3.5286 0.0906 -2.0747
H -2.3964 -1.5249 -0.7351
H 1.5149 1.3073 0.8774
H -2.6881 0.7237 1.3329
F 3.9688 -0.0027 0.0347
C -0.7321 -0.2884 -0.3941

## CC/C=N\COC(F)(F)F, C5H8F3NO

Vibrational wavenumbers, cm⁻¹: 23, 49, 74, 102, 198, 208, 243, 268, 357, 441, 464, 522, 594, 624, 663, 719, 801, 854, 880, 920, 1000, 1044, 1057, 1101, 1120, 1182, 1202, 1242, 1293, 1299, 1335, 1343, 1413, 1425, 1433, 1496, 1508, 1514, 1528, 1721, 3046, 3048, 3084, 3091, 3116, 3131, 3140, 3146
Zero-point energy: 359.3 kJ/mol
Entropy at 298.15 K (vibrations below 60 cm^-1 counted as 60): 422.1 J/(mol K)
Rotational constants (GHz): 2.124, 0.939, 0.781

18
CC/C=N\COC(F)(F)F C5H8F3NO
F -3.1377 1.3565 0.2665
C 1.2780 -1.0740 -0.0016
F -1.8052 1.2214 1.9538
H 2.6732 0.3261 0.8980
F -1.1651 2.1833 0.1342
N -0.0293 0.1859 -1.7463
H -1.4649 -1.2794 -1.3379
H 1.0248 0.4543 1.5126
C 1.0539 -0.2131 -1.2101
C -1.2933 -0.2165 -1.1807
H -2.0861 0.3496 -1.6610
O -1.3964 -0.0301 0.2475
H 1.9634 0.1283 -1.7040
H 2.0533 -0.8899 2.0125
H 0.3742 -1.6088 0.2791
C -1.8661 1.1635 0.6337
C 1.7880 -0.2446 1.1778
H 2.0351 -1.8125 -0.2740

## CC/C=N/C[SiH3], C4H11NSi

Vibrational wavenumbers, cm⁻¹: 43, 101, 117, 146, 213, 257, 344, 419, 496, 525, 624, 746, 793, 870, 926, 938, 948, 962, 967, 1006, 1073, 1109, 1174, 1217, 1252, 1289, 1339, 1401, 1415, 1465, 1486, 1508, 1513, 1719, 2245, 2252, 2270, 2972, 2981, 3040, 3041, 3074, 3103, 3123, 3126
Zero-point energy: 368.6 kJ/mol
Entropy at 298.15 K (vibrations below 60 cm^-1 counted as 60): 380.0 J/(mol K)
Rotational constants (GHz): 6.392, 1.145, 1.034

17
CC/C=N/C[SiH3] C4H11NSi
H 0.0108 0.1034 4.1192
H 1.4799 -0.3072 -0.4059
H -0.5659 1.7839 -1.7221
H -1.0903 -0.6443 -2.0691
H -0.2246 1.5664 2.2228
N -0.3398 -0.9598 0.3131
C 0.4249 -0.5397 -0.6088
H -0.2694 1.3399 -3.4037
H -0.0290 -2.0636 2.0475
Si -0.5466 0.2278 2.7563
H -2.0098 0.0623 2.8102
H 1.0820 1.5231 -2.2894
C -0.0594 -0.3024 -2.0016
H 1.3184 -0.9831 1.6552
C 0.0532 1.1734 -2.3779
H 0.5412 -0.8996 -2.6915
C 0.2242 -1.0808 1.6455